**Conformers, calculated (isolated molecules, atoms numbered as in the SMILES, hydrogens last, machine-learned potential, ±0.004 eV)**

N#Cc1ccc([C@H]2O[C@@H]2C(N)=O)cc1:

conformer	shape	energy above the lowest (eV)
1	C5-C6-C7-O8 164°; O8-C9-C10-N11 -8°; C9-C10-N11-H19 13°	0.000
2	C5-C6-C7-O8 166°; O8-C9-C10-N11 143°; C9-C10-N11-H19 -177°	0.144

CSc1cc2c(nn1)[C@H](/C=C\c1ccncn1)CC2:

conformer	shape	energy above the lowest (eV)
1	C1-S2-C3-C4 -179°; C6-C9-C10-C11 155°; C10-C11-C12-C13 -167°	0.000
2	C1-S2-C3-C4 179°; C6-C9-C10-C11 153°; C10-C11-C12-C13 -165°	0.001
3	C1-S2-C3-C4 -180°; C6-C9-C10-C11 106°; C10-C11-C12-C13 -43°	0.026
4	C1-S2-C3-C4 -177°; C6-C9-C10-C11 -34°; C10-C11-C12-C13 146°	0.058

CSc1ccncc1S:

conformer	shape	energy above the lowest (eV)
1	C1-S2-C3-C4 108°; C7-C8-S9-H16 164°	0.000
2	C1-S2-C3-C4 -106°; C7-C8-S9-H16 6°	0.021